Conformers, calculated (gas phase, atoms numbered as in the SMILES, hydrogens last, ±0.1 kcal/mol):

Br[C@H]1C[C@H]2CCOC[C@@H]2[C@@H]1/C=N\[C@@H]1CNCS1:

conformer: shape, relative energy (kcal/mol)
1: C9-C10-C11-N12 110°; C11-N12-C13-C14 -167°; C3 on C4 equatorial; C10 on C9 equatorial, 0.00
2: C9-C10-C11-N12 134°; C11-N12-C13-C14 -173°; C3 on C4 equatorial; C10 on C9 equatorial, 0.16
3: C9-C10-C11-N12 116°; C11-N12-C13-C14 74°; C3 on C4 equatorial; C10 on C9 equatorial, 1.18
4: C9-C10-C11-N12 123°; C11-N12-C13-C14 -167°, 3.10
5: C9-C10-C11-N12 126°; C11-N12-C13-C14 -175°; C3 on C4 equatorial; C10 on C9 equatorial, 3.71

Br[C@H]1C[C@@H]2CCOC[C@H]2[C@@H]1/C=N/[C@@H]1CNCS1:

1: C9-C10-C11-N12 -112°; C11-N12-C13-C14 124°; C3 on C4 equatorial; C10 on C9 equatorial, 0.00
2: C9-C10-C11-N12 111°; C11-N12-C13-C14 127°; C3 on C4 equatorial; C10 on C9 equatorial, 0.45
3: C9-C10-C11-N12 0°; C11-N12-C13-C14 -129°; C3 on C4 equatorial; C10 on C9 equatorial, 0.53
4: C9-C10-C11-N12 -80°; C11-N12-C13-C14 -124°; C3 on C4 equatorial; C10 on C9 equatorial, 1.17
5: C9-C10-C11-N12 -77°; C11-N12-C13-C14 -124°; C3 on C4 equatorial; C10 on C9 equatorial, 1.22

Br[C@H]1CC[C@@H](OCc2nc[nH]n2)C1:

1: C4-C5-O6-C7 -158°; C5-O6-C7-C8 -65°; O6-C7-C8-N9 -71°, 0.00
2: C4-C5-O6-C7 -90°; C5-O6-C7-C8 65°; O6-C7-C8-N9 74°, 0.26
3: C4-C5-O6-C7 -155°; C5-O6-C7-C8 -65°; O6-C7-C8-N9 92°, 0.29
4: C4-C5-O6-C7 -63°; C5-O6-C7-C8 -66°; O6-C7-C8-N9 89°, 0.63
5: C4-C5-O6-C7 176°; C5-O6-C7-C8 65°; O6-C7-C8-N9 -85°, 1.10

Br[C@H]1CC[C@H](Oc2ccccc2)CS1:

1: C4-C5-O6-C7 162°; C5-O6-C7-C8 178°; Br1 on C2 equatorial; O6 on C5 equatorial, 0.00
2: C4-C5-O6-C7 78°; C5-O6-C7-C8 4°; Br1 on C2 equatorial; O6 on C5 equatorial, 0.49
3: C4-C5-O6-C7 161°; C5-O6-C7-C8 -2°, 2.49
4: C4-C5-O6-C7 76°; C5-O6-C7-C8 -176°, 3.06

Br[C@H]1CC[C@@H](Oc2ccccc2)CS1:

1: C4-C5-O6-C7 -161°; C5-O6-C7-C8 -179°; Br1 on C2 axial; O6 on C5 equatorial, 0.00
2: C4-C5-O6-C7 -79°; C5-O6-C7-C8 -3°; Br1 on C2 axial; O6 on C5 equatorial, 0.49
3: C4-C5-O6-C7 59°; C5-O6-C7-C8 90°; Br1 on C2 axial; O6 on C5 equatorial, 3.71
4: C4-C5-O6-C7 -77°; C5-O6-C7-C8 0°, 4.60

Br[C@H]1CC[C@H]2COCS[C@H]2CC1:

1: C4 on C5 axial; C11 on C10 equatorial, 0.00
2: C4 on C5 equatorial; C11 on C10 axial, 2.88
3: differs in other angles, 3.13
4: differs in other angles, 3.39
5: differs in other angles, 3.77